Distorted molecules: computed positions (pm), displacements from the relaxed shape (pm), forces (nN, ±0.014) and work on the way back, half of force times distance (zJ); atoms in the order of the SMILES, hydrogens last

# COc1ccc(CN(C)/C=C/[N+](=O)[O-])cc1

{"atoms": ["C", "O", "C", "C", "C", "C", "C", "N", "C", "C", "C", "N", "O", "O", "C", "C", "H", "H", "H", "H", "H", "H", "H", "H", "H", "H", "H", "H", "H", "H"],
 "positions": [[-294.9, 262.4, -276.2], [-154.3, 278.5, -274.6], [-86.2, 216.5, -174.9], [51.8, 236.8, -173.8], [97.4, 172.5, -75.7], [72.2, 97.4, 23.1], [157.5, 30.8, 128.0], [154.7, -114.5, 119.4], [203.1, -174.8, -3.0], [70.6, -184.3, 198.0], [33.0, -312.8, 179.1], [-52.5, -374.2, 275.6], [-83.9, -491.0, 254.0], [-90.9, -309.6, 372.9], [-65.5, 77.9, 20.7], [-145.3, 136.5, -77.1], [-330.7, 320.7, -360.2], [-339.8, 299.8, -184.0], [-322.5, 157.7, -290.1], [95.7, 298.9, -250.5], [236.5, 193.8, -75.8], [260.9, 64.2, 117.4], [124.2, 57.7, 228.3], [251.1, -270.0, 19.7], [121.8, -192.0, -74.0], [276.0, -108.6, -48.7], [31.9, -132.7, 284.8], [60.1, -378.0, 98.2], [-112.5, 15.5, 95.7], [-251.7, 119.2, -76.1]],
 "displacements": [[0.0, 0.0, 0.0], [0.0, 0.0, 0.0], [0.0, 0.0, 0.0], [0.0, 0.0, 0.0], [-32.1, -4.9, 0.0], [0.0, 0.0, 0.0], [0.0, 0.0, 0.0], [0.0, 0.0, 0.0], [0.0, 0.0, 0.0], [0.0, 0.0, 0.0], [0.0, 0.0, 0.0], [0.0, 0.0, 0.0], [0.0, 0.0, 0.0], [0.0, 0.0, 0.0], [0.0, 0.0, 0.0], [0.0, 0.0, 0.0], [0.0, 0.0, 0.0], [0.0, 0.0, 0.0], [0.0, 0.0, 0.0], [0.0, 0.0, 0.0], [0.0, 0.0, 0.0], [0.0, 0.0, 0.0], [0.0, 0.0, 0.0], [0.0, 0.0, 0.0], [0.0, 0.0, 0.0], [0.0, 0.0, 0.0], [0.0, 0.0, 0.0], [0.0, 0.0, 0.0], [0.0, 0.0, 0.0], [0.0, 0.0, 0.0]],
 "forces": [[-0.126, 0.006, -0.04], [-0.212, -0.148, 0.181], [-1.723, 0.996, -1.699], [-8.39, 4.068, -7.386], [23.692, 3.131, 0.576], [-6.501, -5.958, 6.911], [0.601, 0.255, -0.435], [-0.042, 0.195, -0.115], [0.084, 0.027, -0.005], [-0.084, -0.044, 0.06], [0.038, 0.017, -0.013], [-0.012, 0.009, 0.024], [-0.001, -0.011, -0.008], [0.009, 0.008, -0.004], [-1.843, -1.355, 1.465], [-0.257, -0.124, 0.105], [-0.03, 0.006, -0.02], [0.007, -0.001, -0.026], [0.01, 0.017, 0.002], [0.618, -0.324, 0.587], [-5.319, -0.865, 0.059], [-0.017, 0.081, -0.117], [-0.097, 0.068, -0.13], [-0.024, 0.008, -0.002], [-0.026, -0.007, -0.025], [-0.007, 0.011, 0.01], [-0.02, -0.008, -0.003], [-0.011, 0.011, 0.009], [-0.355, -0.071, 0.031], [0.037, 0.005, 0.008]],
 "work": [[0.0], [0.0], [0.0], [0.0], [388.0], [0.0], [0.0], [0.0], [0.0], [0.0], [0.0], [0.0], [0.0], [0.0], [0.0], [0.0], [0.0], [0.0], [0.0], [0.0], [0.0], [0.0], [0.0], [0.0], [0.0], [0.0], [0.0], [0.0], [0.0], [0.0]]}

Sum of the work: 388 zJ. Energy above the relaxed shape: 454 zJ

# N#C[C@H](N)CCF

{"atoms": ["N", "C", "C", "N", "C", "C", "F", "H", "H", "H", "H", "H", "H", "H"],
 "positions": [[20.3, 226.1, 226.4], [20.5, 160.1, 131.3], [14.9, 75.8, 10.0], [-99.9, 105.2, -74.6], [14.5, -71.8, 49.8], [42.3, -163.4, -61.9], [162.0, -138.2, -122.2], [105.3, 95.6, -47.7], [-92.6, 198.0, -114.0], [-185.0, 103.0, -19.8], [-80.9, -96.0, 96.9], [93.0, -90.3, 123.0], [30.0, -266.3, -41.2], [-37.1, -140.1, -148.2]],
 "displacements": [[0.0, 0.0, 0.0], [0.0, 0.0, 0.0], [0.0, 0.0, 0.0], [0.0, 0.0, 0.0], [0.0, 0.0, 0.0], [7.2, -2.0, 7.8], [0.0, 0.0, 0.0], [0.0, 0.0, 0.0], [0.0, 0.0, 0.0], [0.0, 0.0, 0.0], [0.0, 0.0, 0.0], [0.0, 0.0, 0.0], [0.0, 0.0, 0.0], [0.0, 0.0, 0.0]],
 "forces": [[-0.002, -0.027, -0.066], [-0.007, -0.032, 0.056], [0.044, -0.086, -0.209], [0.002, 0.056, 0.001], [0.866, 0.358, 1.748], [-5.218, 2.069, -6.206], [1.64, -0.015, 0.401], [-0.028, 0.004, 0.012], [0.009, -0.033, 0.01], [-0.007, -0.007, -0.008], [0.042, -0.147, -0.117], [-0.064, 0.434, 0.568], [0.497, -1.691, 0.95], [2.229, -0.884, 2.862]],
 "work": [[0.0], [0.0], [0.0], [0.0], [0.0], [45.0], [0.0], [0.0], [0.0], [0.0], [0.0], [0.0], [0.0], [0.0]]}

Sum of the work: 45 zJ. Energy above the relaxed shape: 48 zJ

# Cc1ccc(CSSCN(C)C)cc1

{"atoms": ["C", "C", "C", "C", "C", "C", "S", "S", "C", "N", "C", "C", "C", "C", "H", "H", "H", "H", "H", "H", "H", "H", "H", "H", "H", "H", "H", "H", "H", "H", "H"],
 "positions": [[349.9, -128.1, 69.5], [246.0, -22.8, -6.9], [193.3, 86.1, 62.5], [126.0, 165.0, -8.7], [80.2, 148.4, -145.3], [-13.9, 237.6, -210.3], [-178.0, 170.5, -234.5], [-242.8, 114.7, -34.4], [-176.3, -63.2, -20.5], [-206.5, -121.1, 109.4], [-137.2, -55.8, 207.7], [-349.2, -139.8, 116.8], [160.1, 39.8, -192.1], [226.2, -46.1, -144.9], [437.8, -125.4, 24.9], [302.5, -233.5, 64.1], [353.6, -109.5, 163.1], [220.9, 95.3, 168.7], [66.3, 241.4, 52.5], [12.2, 257.3, -306.4], [-22.3, 334.8, -163.4], [-227.6, -120.2, -106.4], [-57.0, -37.5, -38.7], [-166.2, 30.9, 232.3], [-42.1, -55.6, 195.4], [-160.7, -121.3, 292.1], [-404.7, -32.1, 136.4], [-378.7, -199.8, 221.1], [-399.2, -180.7, 34.6], [132.5, 15.4, -309.7], [269.4, -137.0, -195.4]],
 "displacements": [[6.2, 1.6, 3.7], [-7.3, 9.9, -1.9], [-1.5, 11.9, 0.4], [15.2, 1.6, -4.5], [-3.1, 0.8, -5.8], [-0.7, -0.5, -1.6], [0.9, 7.0, -3.4], [-7.0, -5.3, 7.0], [-3.9, -6.7, 4.7], [1.2, -2.4, 11.7], [5.8, 4.0, -5.8], [1.3, -3.8, 0.1], [17.6, -0.9, 15.5], [-0.1, 1.6, -3.5], [-5.8, 3.2, 2.5], [-2.9, -2.0, 6.4], [1.2, -4.4, -8.3], [6.1, 7.4, 1.0], [1.0, -3.8, 2.3], [-6.5, -3.0, 4.3], [3.0, 3.0, -8.6], [-12.0, -9.8, 2.9], [7.3, 14.3, -3.3], [15.6, -9.2, -5.6], [-6.0, -4.1, 0.6], [-2.0, 3.2, -7.7], [-1.8, 9.3, 1.0], [-11.3, 2.1, 19.4], [-5.7, 1.3, 6.7], [11.2, -11.1, 3.1], [-1.7, -7.3, 0.5]],
 "forces": [[-11.664, -2.381, -8.258], [6.074, -6.065, 3.924], [8.722, -9.901, 4.705], [-13.952, 12.412, -4.965], [7.267, -2.456, 6.67], [-1.281, 0.015, 2.91], [-2.02, -1.686, 2.604], [0.477, 0.862, -2.421], [2.927, 0.647, -2.564], [-1.319, -1.401, -9.438], [-5.613, -9.968, 4.774], [-2.418, 4.002, 9.66], [-19.171, 15.76, -22.386], [13.823, -15.926, 13.216], [6.375, 0.042, -3.286], [1.407, 2.489, -0.448], [0.76, 2.637, 10.293], [-0.732, 0.425, -1.053], [1.546, -0.631, -1.756], [1.592, 0.756, -4.934], [0.186, -0.056, 0.822], [1.888, 1.222, 2.146], [-4.854, -2.354, 0.814], [-3.999, 10.991, 2.439], [9.863, -0.398, -1.943], [0.901, 0.574, 1.256], [1.751, -3.626, -0.795], [1.367, 1.97, -4.493], [-0.082, -1.464, -2.142], [0.968, 1.428, 3.656], [-0.787, 2.084, 0.993]],
 "work": [[53.0], [56.0], [65.0], [85.0], [32.0], [2.0], [11.0], [12.0], [14.0], [54.0], [50.0], [9.0], [349.0], [37.0], [23.0], [6.0], [48.0], [1.0], [0.0], [17.0], [3.0], [14.0], [36.0], [89.0], [29.0], [5.0], [19.0], [49.0], [8.0], [-3.0], [7.0]]}

Sum of the work: 1179 zJ. Energy above the relaxed shape: 1131 zJ

# CSC(=O)CB(O)O

{"atoms": ["C", "S", "C", "O", "C", "B", "O", "O", "H", "H", "H", "H", "H", "H", "H"],
 "positions": [[216.0, 152.2, 151.0], [57.6, 110.4, 169.3], [12.1, 48.4, 3.6], [88.2, 54.2, -77.8], [-116.4, -9.0, 0.2], [-147.6, -133.9, -105.8], [-244.0, -226.8, -74.3], [-44.2, -160.4, -198.6], [258.2, 196.8, 246.3], [212.4, 239.4, 63.2], [265.2, 87.0, 123.2], [-172.7, -38.8, 72.5], [-191.9, 68.1, -52.9], [-226.0, -309.7, -143.7], [32.9, -94.1, -192.1]],
 "displacements": [[0.5, -6.3, 4.7], [8.4, 13.5, -6.2], [4.2, -0.5, -8.1], [2.9, -7.9, 3.5], [13.1, 0.7, 4.0], [-15.7, 3.6, -7.5], [-10.8, -0.4, 6.6], [-4.8, -2.7, -3.6], [4.4, 5.2, 3.9], [-0.2, -2.1, -13.3], [-12.7, 7.8, 16.9], [3.2, -9.4, -20.1], [-1.8, 1.1, 0.4], [2.3, -11.4, 0.5], [6.6, -7.5, 2.2]],
 "forces": [[-7.585, 23.851, 3.804], [-7.662, -2.329, 2.196], [-5.728, 0.657, 14.042], [10.695, 0.719, -12.974], [-5.55, 1.246, -12.378], [5.756, -0.22, 0.85], [1.998, -3.667, -5.567], [-0.49, 1.798, 1.106], [-1.094, -0.697, -1.957], [1.327, -3.177, 3.624], [13.985, -17.929, -7.688], [-3.781, -1.798, 9.029], [2.676, -1.594, 1.602], [-1.365, 5.116, 4.352], [-3.185, -1.979, -0.043]],
 "work": [[68.0], [55.0], [69.0], [10.0], [61.0], [49.0], [28.0], [3.0], [8.0], [21.0], [224.0], [88.0], [3.0], [30.0], [3.0]]}

Sum of the work: 720 zJ. Energy above the relaxed shape: 677 zJ